Enthalpies of isomers (computed, gas phase, 298.15 K, from a machine-learned potential, ±0.9 kJ/mol)

C4H5N3O:

isomer: enthalpy above the lowest of these (kJ/mol)
O/N=C/c1cc[nH]n1: 0
O/N=C\c1cc[nH]n1: 2

C10H17NO:

C=C[C@H]1CCCC[C@@H]1NC(C)=O: 0
C=C[C@H]1CCCC[C@H]1NC(C)=O: 4

C10H16BrCl:

Cl[C@H]1CC[C@H]2CC[C@@H](Br)C[C@@H]2C1: 0
Cl[C@H]1CC[C@H]2CC[C@H](Br)C[C@H]2C1: 9
Cl[C@H]1CC[C@H]2CC[C@@H](Br)C[C@H]2C1: 16
Cl[C@H]1CC[C@H]2CC[C@H](Br)C[C@@H]2C1: 27